# Effects of one substituent, computed (isolated molecules, 298.15 K, from a machine-learned potential, ±0.5 kcal/mol)

## Bond dissociation enthalpy

substituent: molecule | product | bond dissociation enthalpy (kcal/mol)
methyl: CCOC(=O)NCC1CC1 | CCOC([NH])=O + [CH2]C1CC1 | 93.5
ethyl: CCCOC(=O)NCC1CC1 | CCCOC([NH])=O + [CH2]C1CC1 | 93.6
H: COC(=O)NCC1CC1 | COC([NH])=O + [CH2]C1CC1 | 93.7
chloro: O=C(NCC1CC1)OCCl | [NH]C(=O)OCCl + [CH2]C1CC1 | 93.8
cyclopropyl: O=C(NCC1CC1)OCC1CC1 | [NH]C(=O)OCC1CC1 + [CH2]C1CC1 | 93.8
benzyl: O=C(NCC1CC1)OCCc1ccccc1 | [NH]C(=O)OCCc1ccccc1 + [CH2]C1CC1 | 94.3
acetyl: CC(=O)COC(=O)NCC1CC1 | CC(=O)COC([NH])=O + [CH2]C1CC1 | 94.5
carboxy: O=C(O)COC(=O)NCC1CC1 | [NH]C(=O)OCC(=O)O + [CH2]C1CC1 | 94.7
carbamoyl: NC(=O)COC(=O)NCC1CC1 | [NH]C(=O)OCC(N)=O + [CH2]C1CC1 | 94.8
hydroxy: O=C(NCC1CC1)OCO | [NH]C(=O)OCO + [CH2]C1CC1 | 95.1
acetoxy: CC(=O)OCOC(=O)NCC1CC1 | CC(=O)OCOC([NH])=O + [CH2]C1CC1 | 95.5
cyano: N#CCOC(=O)NCC1CC1 | N#CCOC([NH])=O + [CH2]C1CC1 | 95.7

## Deprotonation enthalpy

substituent: molecule | product | deprotonation enthalpy (kcal/mol)
carboxy: O=C(O)CC(=O)c1cccc(F)c1 | O=C(O)[CH-]C(=O)c1cccc(F)c1 | 323.3
methylsulfonyl: CS(=O)(=O)CC(=O)c1cccc(F)c1 | CS(=O)(=O)[CH-]C(=O)c1cccc(F)c1 | 332.9
carbamoyl: NC(=O)CC(=O)c1cccc(F)c1 | NC(=O)[CH-]C(=O)c1cccc(F)c1 | 333.1
acetyl: CC(=O)CC(=O)c1cccc(F)c1 | CC(=O)[CH-]C(=O)c1cccc(F)c1 | 334.6
trifluoromethyl: O=C(CC(F)(F)F)c1cccc(F)c1 | O=C([CH-]C(F)(F)F)c1cccc(F)c1 | 340.8
phenyl: O=C(Cc1ccccc1)c1cccc(F)c1 | O=C([CH-]c1ccccc1)c1cccc(F)c1 | 342.0
vinyl: C=CCC(=O)c1cccc(F)c1 | C=C[CH-]C(=O)c1cccc(F)c1 | 344.0
mercapto: O=C(CS)c1cccc(F)c1 | O=C([CH-]S)c1cccc(F)c1 | 345.2
methylthio: CSCC(=O)c1cccc(F)c1 | CS[CH-]C(=O)c1cccc(F)c1 | 348.1
aminomethyl: NCCC(=O)c1cccc(F)c1 | NC[CH-]C(=O)c1cccc(F)c1 | 353.3
amino: NCC(=O)c1cccc(F)c1 | N[CH-]C(=O)c1cccc(F)c1 | 353.7
ethyl: CCCC(=O)c1cccc(F)c1 | CC[CH-]C(=O)c1cccc(F)c1 | 356.4

nitro: O=[N+]([O-])C1CN1 | O=[N+]([O-])[C-]1CN1 | 368.2
methylsulfonyl: CS(=O)(=O)C1CN1 | CS(=O)(=O)[C-]1CN1 | 370.8
cyano: N#CC1CN1 | N#C[C-]1CN1 | 375.0
formyl: O=CC1CN1 | O=C[C-]1CN1 | 377.8
acetyl: CC(=O)C1CN1 | CC(=O)[C-]1CN1 | 380.9
carboxy: O=C(O)C1CN1 | O=C(O)[C-]1CN1 | 383.8
carbamoyl: NC(=O)C1CN1 | NC(=O)[C-]1CN1 | 385.6
methoxycarbonyl: COC(=O)C1CN1 | COC(=O)[C-]1CN1 | 385.6